Reaction enthalpies from bond strengths (computed, gas phase, 298.15 K, bond dissociation enthalpies in kcal/mol, machine-learned potential, ±0.6 kcal/mol):

CN(CS(C)(=O)=O)C(=O)CC(F)(F)F + O → CN(CS(C)(=O)=O)C(=O)CO + FC(F)F
Broken: C-C in CN(CS(C)(=O)=O)C(=O)CC(F)(F)F 93.5, O-H in O 118.6
Formed: C-O in CN(CS(C)(=O)=O)C(=O)CO 92.2, C-H in FC(F)F 106.6
ΔH = 212.1 - 198.8 = 13.3 kcal/mol